Effects of one substituent (computed, isolated molecules, 298.15 K, ±2 kJ/mol)

Deprotonation enthalpy:

| substituent | molecule | product | deprotonation enthalpy (kJ/mol) |
| --- | --- | --- | --- |
| carbamoyl | CS(=O)(=O)COC(=O)CC(N)=O | CS(=O)(=O)COC(=O)[CH-]C(N)=O | 1380 |
| carboxy | CS(=O)(=O)COC(=O)CC(=O)O | CS(=O)(=O)COC(=O)[CH-]C(=O)O | 1386 |
| difluoromethyl | CS(=O)(=O)COC(=O)CC(F)F | CS(=O)(=O)COC(=O)[CH-]C(F)F | 1407 |
| acetoxy | CC(=O)OCC(=O)OCS(C)(=O)=O | CC(=O)O[CH-]C(=O)OCS(C)(=O)=O | 1465 |
| aminomethyl | CS(=O)(=O)COC(=O)CCN | CS(=O)(=O)COC(=O)[CH-]CN | 1473 |

Proton affinity:

| substituent | molecule | product | proton affinity (kJ/mol) |
| --- | --- | --- | --- |
| bromo | C=NOC(=O)CBr | C=[NH+]OC(=O)CBr | 831 |
| vinyl | C=CCC(=O)ON=C | C=CCC(=O)O[NH+]=C | 850 |
| acetyl | C=NOC(=O)CC(C)=O | C=[NH+]OC(=O)CC(C)=O | 853 |
| cyclobutyl | C=NOC(=O)CC1CCC1 | C=[NH+]OC(=O)CC1CCC1 | 860 |
| 4-methoxyphenyl | C=NOC(=O)Cc1ccc(OC)cc1 | C=[NH+]OC(=O)Cc1ccc(OC)cc1 | 867 |